Bond dissociation enthalpy by substituent (calculated, gas phase, 298.15 K, from a machine-learned potential, ±2 kJ/mol)

| substituent | molecule | product | bond dissociation enthalpy (kJ/mol) |
| --- | --- | --- | --- |
| silyl | C=CC[SiH2]OC[SiH3] | C=CC[SiH2] + [O]C[SiH3] | 451.7 |
| dimethylphosphino | C=CC[SiH2]OCP(C)C | C=CC[SiH2] + CP(C)C[O] | 453.3 |
| dihydroxyboryl | C=CC[SiH2]OCB(O)O | C=CC[SiH2] + [O]CB(O)O | 474.6 |
| methylthio | C=CC[SiH2]OCSC | C=CC[SiH2] + CSC[O] | 480.5 |
| H | C=CC[SiH2]OC | C=CC[SiH2] + C[O] | 482.0 |
| carbamoyl | C=CC[SiH2]OCC(N)=O | C=CC[SiH2] + NC(=O)C[O] | 483.8 |
| 4-methylphenyl | C=CC[SiH2]OCc1ccc(C)cc1 | C=CC[SiH2] + Cc1ccc(C[O])cc1 | 488.1 |
| methoxymethyl | C=CC[SiH2]OCCOC | C=CC[SiH2] + COCC[O] | 490.1 |
| trifluoromethyl | C=CC[SiH2]OCC(F)(F)F | C=CC[SiH2] + [O]CC(F)(F)F | 490.3 |

| substituent | molecule | product | bond dissociation enthalpy (kJ/mol) |
| --- | --- | --- | --- |
| 4-cyanophenyl | N#CCC(c1ccccc1)c1ccc(C#N)cc1 | N#CCC(c1[c]cccc1)c1ccc(C#N)cc1 + [H] | 466.3 |
| benzyl | N#CCC(Cc1ccccc1)c1ccccc1 | N#CCC(Cc1ccccc1)c1[c]cccc1 + [H] | 468.1 |
| methyl | CC(CC#N)c1ccccc1 | CC(CC#N)c1[c]cccc1 + [H] | 468.2 |
| H | N#CCCc1ccccc1 | N#CCCc1[c]cccc1 + [H] | 470.7 |
| mercapto | N#CCC(S)c1ccccc1 | N#CCC(S)c1[c]cccc1 + [H] | 470.8 |
| 2-hydroxyethyl | N#CCC(CCO)c1ccccc1 | N#CCC(CCO)c1[c]cccc1 + [H] | 471.6 |
| difluoromethyl | N#CCC(c1ccccc1)C(F)F | N#CCC(c1[c]cccc1)C(F)F + [H] | 472.6 |
| methoxy | COC(CC#N)c1ccccc1 | COC(CC#N)c1[c]cccc1 + [H] | 473.1 |

| substituent | molecule | product | bond dissociation enthalpy (kJ/mol) |
| --- | --- | --- | --- |
| H | COc1cccnc1 | COc1c[c]cnc1 + [H] | 471.1 |
| acetyl | COc1cccnc1C(C)=O | COc1c[c]cnc1C(C)=O + [H] | 471.3 |
| tert-butyl | COc1cccnc1C(C)(C)C | COc1c[c]cnc1C(C)(C)C + [H] | 471.8 |
| formyl | COc1cccnc1C=O | COc1c[c]cnc1C=O + [H] | 471.9 |
| methoxycarbonyl | COC(=O)c1ncccc1OC | COC(=O)c1nc[c]cc1OC + [H] | 471.9 |
| isopropyl | COc1cccnc1C(C)C | COc1c[c]cnc1C(C)C + [H] | 472.0 |
| ethyl | CCc1ncccc1OC | CCc1nc[c]cc1OC + [H] | 472.0 |
| methyl | COc1cccnc1C | COc1c[c]cnc1C + [H] | 472.2 |
| benzyl | COc1cccnc1Cc1ccccc1 | COc1c[c]cnc1Cc1ccccc1 + [H] | 472.3 |
| ethynyl | C#Cc1ncccc1OC | C#Cc1nc[c]cc1OC + [H] | 472.5 |
| phenyl | COc1cccnc1-c1ccccc1 | COc1c[c]cnc1-c1ccccc1 + [H] | 472.5 |
| carbamoyl | COc1cccnc1C(N)=O | COc1c[c]cnc1C(N)=O + [H] | 472.6 |
| vinyl | C=Cc1ncccc1OC | C=Cc1nc[c]cc1OC + [H] | 472.7 |
| aminomethyl | COc1cccnc1CN | COc1c[c]cnc1CN + [H] | 472.9 |
| trifluoromethyl | COc1cccnc1C(F)(F)F | COc1c[c]cnc1C(F)(F)F + [H] | 473.2 |
| cyclopropyl | COc1cccnc1C1CC1 | COc1c[c]cnc1C1CC1 + [H] | 473.3 |
| cyano | COc1cccnc1C#N | COc1c[c]cnc1C#N + [H] | 473.6 |
| methylsulfonyl | COc1cccnc1S(C)(=O)=O | COc1c[c]cnc1S(C)(=O)=O + [H] | 473.9 |
| carboxy | COc1cccnc1C(=O)O | COc1c[c]cnc1C(=O)O + [H] | 474.4 |
| bromo | COc1cccnc1Br | COc1c[c]cnc1Br + [H] | 474.6 |
| hydroxymethyl | COc1cccnc1CO | COc1c[c]cnc1CO + [H] | 474.9 |
| methylthio | COc1cccnc1SC | COc1c[c]cnc1SC + [H] | 474.9 |
| mercapto | COc1cccnc1S | COc1c[c]cnc1S + [H] | 475.0 |
| chloro | COc1cccnc1Cl | COc1c[c]cnc1Cl + [H] | 475.1 |
| dimethylamino | COc1cccnc1N(C)C | COc1c[c]cnc1N(C)C + [H] | 475.4 |
| acetoxy | COc1cccnc1OC(C)=O | COc1c[c]cnc1OC(C)=O + [H] | 475.6 |
| nitro | COc1cccnc1[N+](=O)[O-] | COc1c[c]cnc1[N+](=O)[O-] + [H] | 476.0 |
| amino | COc1cccnc1N | COc1c[c]cnc1N + [H] | 476.9 |
| methoxy | COc1cccnc1OC | COc1c[c]cnc1OC + [H] | 476.9 |
| fluoro | COc1cccnc1F | COc1c[c]cnc1F + [H] | 477.3 |
| acetamido | COc1cccnc1NC(C)=O | COc1c[c]cnc1NC(C)=O + [H] | 477.3 |
| hydroxy | COc1cccnc1O | COc1c[c]cnc1O + [H] | 477.4 |